**Proton affinities (computed, isolated molecules, 298.15 K, machine-learned potential, ±0.5 kcal/mol)**

CC(=O)OCC=CC(C)(C)C

| ion formed | atom | proton affinity (kcal/mol) |
| --- | --- | --- |
| CC(=[OH+])OCC=CC(C)(C)C | O | 202.6 |
| CC(=O)[OH+]CC=CC(C)(C)C | O | 185.3 |

CC(=O)OCC=CC(C)C

| ion formed | atom | proton affinity (kcal/mol) |
| --- | --- | --- |
| CC(=[OH+])OCC=CC(C)C | O | 202.1 |
| CC(=O)[OH+]CC=CC(C)C | O | 185.3 |

CC(=O)OCC=CC(F)(F)F

| ion formed | atom | proton affinity (kcal/mol) |
| --- | --- | --- |
| CC(=[OH+])OCC=CC(F)(F)F | O | 192.4 |
| CC(=O)[OH+]CC=CC(F)(F)F | O | 176.4 |

CC(=O)OCC=CC1CC1

| ion formed | atom | proton affinity (kcal/mol) |
| --- | --- | --- |
| CC(=[OH+])OCC=CC1CC1 | O | 201.7 |
| CC(=O)[OH+]CC=CC1CC1 | O | 186.9 |

CC(=O)OCC=CC1CO1

| ion formed | atom | proton affinity (kcal/mol) |
| --- | --- | --- |
| CC(=[OH+])OCC=CC1CO1 | O | 213.7 |

CC(=O)OCC=CC=O

| ion formed | atom | proton affinity (kcal/mol) |
| --- | --- | --- |
| CC(=[OH+])OCC=CC=O | O | 198.9 |
| CC(=O)OCC=CC=[OH+] | O | 197.5 |

CC(=O)OCC=CCCO

| ion formed | atom | proton affinity (kcal/mol) |
| --- | --- | --- |
| CC(=[OH+])OCC=CCCO | O | 209.4 |
| CC(=O)OCC=CCC[OH2+] | O | 208.4 |
| CC(=O)[OH+]CC=CCCO | O | 191.1 |

CC(=O)OCC=CCF

| ion formed | atom | proton affinity (kcal/mol) |
| --- | --- | --- |
| CC(=[OH+])OCC=CCF | O | 204.3 |
| CC(=O)[OH+]CC=CCF | O | 187.1 |

CC(=O)OCC=CO

| ion formed | atom | proton affinity (kcal/mol) |
| --- | --- | --- |
| CC(=[OH+])OCC=CO | O | 197.7 |
| CC(=O)[OH+]CC=CO | O | 185.6 |

CC(=O)OCC=CS

| ion formed | atom | proton affinity (kcal/mol) |
| --- | --- | --- |
| CC(=O)OCC=C[SH2+] | S | 186.0 |
| CC(=O)[OH+]CC=CS | O | 184.0 |

CC(=O)OCC=CS(C)(=O)=O

| ion formed | atom | proton affinity (kcal/mol) |
| --- | --- | --- |
| CC(=[OH+])OCC=CS(C)(=O)=O | O | 207.7 |
| CC(=O)OCC=CS(C)(=O)=[OH+] | O | 206.9 |

CC(=O)OCC=Cc1ccccc1

| ion formed | atom | proton affinity (kcal/mol) |
| --- | --- | --- |
| CC(=[OH+])OCC=Cc1ccccc1 | O | 204.2 |
| CC(=O)[OH+]CC=Cc1ccccc1 | O | 185.8 |